Weakest bonds (computed, isolated molecules, 298.15 K, from a machine-learned potential, ±2 kJ/mol)

{"molecule": "CC(CCCc1ccccc1)C(=O)OO", "weakest_bond": "O-O", "bond_dissociation_enthalpy_kj_per_mol": 193}
{"molecule": "OOCC1CCC1", "weakest_bond": "O-O", "bond_dissociation_enthalpy_kj_per_mol": 181}
{"molecule": "O=C(CC1CC1)OO[N+](=O)[O-]", "weakest_bond": "N-O", "bond_dissociation_enthalpy_kj_per_mol": 120}